## Effects of one substituent (calculated, gas phase, 298.15 K, from a machine-learned potential, ±0.03 eV)

### Bond dissociation enthalpy

| substituent | molecule | product | bond dissociation enthalpy (eV) |
| --- | --- | --- | --- |
| amino | NCNS(=O)(=O)c1cccc(F)c1 | NCN[S](=O)=O + Fc1c[c]ccc1 | 3.610 |
| isopropyl | CC(C)CNS(=O)(=O)c1cccc(F)c1 | CC(C)CN[S](=O)=O + Fc1c[c]ccc1 | 3.635 |
| methyl | CCNS(=O)(=O)c1cccc(F)c1 | CCN[S](=O)=O + Fc1c[c]ccc1 | 3.646 |
| formyl | O=CCNS(=O)(=O)c1cccc(F)c1 | O=CCN[S](=O)=O + Fc1c[c]ccc1 | 3.646 |
| dimethylamino | CN(C)CNS(=O)(=O)c1cccc(F)c1 | CN(C)CN[S](=O)=O + Fc1c[c]ccc1 | 3.650 |
| H | CNS(=O)(=O)c1cccc(F)c1 | CN[S](=O)=O + Fc1c[c]ccc1 | 3.655 |
| aminomethyl | NCCNS(=O)(=O)c1cccc(F)c1 | NCCN[S](=O)=O + Fc1c[c]ccc1 | 3.656 |
| trifluoromethyl | O=S(=O)(NCC(F)(F)F)c1cccc(F)c1 | O=[S](=O)NCC(F)(F)F + Fc1c[c]ccc1 | 3.659 |
| ethyl | CCCNS(=O)(=O)c1cccc(F)c1 | CCCN[S](=O)=O + Fc1c[c]ccc1 | 3.660 |
| tert-butyl | CC(C)(C)CNS(=O)(=O)c1cccc(F)c1 | CC(C)(C)CN[S](=O)=O + Fc1c[c]ccc1 | 3.660 |
| hydroxymethyl | O=S(=O)(NCCO)c1cccc(F)c1 | O=[S](=O)NCCO + Fc1c[c]ccc1 | 3.661 |
| cyclopropyl | O=S(=O)(NCC1CC1)c1cccc(F)c1 | O=[S](=O)NCC1CC1 + Fc1c[c]ccc1 | 3.662 |
| vinyl | C=CCNS(=O)(=O)c1cccc(F)c1 | C=CCN[S](=O)=O + Fc1c[c]ccc1 | 3.663 |
| methylthio | CSCNS(=O)(=O)c1cccc(F)c1 | CSCN[S](=O)=O + Fc1c[c]ccc1 | 3.666 |
| mercapto | O=S(=O)(NCS)c1cccc(F)c1 | O=[S](=O)NCS + Fc1c[c]ccc1 | 3.668 |
| ethynyl | C#CCNS(=O)(=O)c1cccc(F)c1 | C#CCN[S](=O)=O + Fc1c[c]ccc1 | 3.670 |
| carbamoyl | NC(=O)CNS(=O)(=O)c1cccc(F)c1 | NC(=O)CN[S](=O)=O + Fc1c[c]ccc1 | 3.671 |
| methoxy | COCNS(=O)(=O)c1cccc(F)c1 | COCN[S](=O)=O + Fc1c[c]ccc1 | 3.678 |
| chloro | O=S(=O)(NCCl)c1cccc(F)c1 | O=[S](=O)NCCl + Fc1c[c]ccc1 | 3.683 |
| carboxy | O=C(O)CNS(=O)(=O)c1cccc(F)c1 | O=C(O)CN[S](=O)=O + Fc1c[c]ccc1 | 3.684 |
| fluoro | O=S(=O)(NCF)c1cccc(F)c1 | O=[S](=O)NCF + Fc1c[c]ccc1 | 3.686 |
| phenyl | O=S(=O)(NCc1ccccc1)c1cccc(F)c1 | O=[S](=O)NCc1ccccc1 + Fc1c[c]ccc1 | 3.689 |
| acetyl | CC(=O)CNS(=O)(=O)c1cccc(F)c1 | CC(=O)CN[S](=O)=O + Fc1c[c]ccc1 | 3.689 |
| bromo | O=S(=O)(NCBr)c1cccc(F)c1 | O=[S](=O)NCBr + Fc1c[c]ccc1 | 3.691 |
| methoxycarbonyl | COC(=O)CNS(=O)(=O)c1cccc(F)c1 | COC(=O)CN[S](=O)=O + Fc1c[c]ccc1 | 3.701 |
| acetamido | CC(=O)NCNS(=O)(=O)c1cccc(F)c1 | CC(=O)NCN[S](=O)=O + Fc1c[c]ccc1 | 3.706 |
| methylsulfonyl | CS(=O)(=O)CNS(=O)(=O)c1cccc(F)c1 | CS(=O)(=O)CN[S](=O)=O + Fc1c[c]ccc1 | 3.712 |
| cyano | N#CCNS(=O)(=O)c1cccc(F)c1 | N#CCN[S](=O)=O + Fc1c[c]ccc1 | 3.720 |
| acetoxy | CC(=O)OCNS(=O)(=O)c1cccc(F)c1 | CC(=O)OCN[S](=O)=O + Fc1c[c]ccc1 | 3.730 |
| hydroxy | O=S(=O)(NCO)c1cccc(F)c1 | O=[S](=O)NCO + Fc1c[c]ccc1 | 3.736 |
| nitro | O=[N+]([O-])CNS(=O)(=O)c1cccc(F)c1 | O=[N+]([O-])CN[S](=O)=O + Fc1c[c]ccc1 | 3.736 |

| substituent | molecule | product | bond dissociation enthalpy (eV) |
| --- | --- | --- | --- |
| propynyl | CC#CBC[N+](=O)[O-] | [BH]C#CC + [CH2][N+](=O)[O-] | 4.352 |
| dimethylamino | CN(C)BC[N+](=O)[O-] | [BH]N(C)C + [CH2][N+](=O)[O-] | 4.516 |
| H | BC[N+](=O)[O-] | [BH2] + [CH2][N+](=O)[O-] | 4.522 |
| 4-nitrophenyl | O=[N+]([O-])CBc1ccc([N+](=O)[O-])cc1 | [CH2][N+](=O)[O-] + [BH]c1ccc([N+](=O)[O-])cc1 | 4.523 |
| 4-pyridyl | O=[N+]([O-])CBc1ccncc1 | [CH2][N+](=O)[O-] + [BH]c1ccncc1 | 4.532 |
| methoxymethyl | COCBC[N+](=O)[O-] | [BH]COC + [CH2][N+](=O)[O-] | 4.610 |

### Deprotonation enthalpy

| substituent | molecule | product | deprotonation enthalpy (eV) |
| --- | --- | --- | --- |
| nitro | O=CCOC(=O)c1cccc([N+](=O)[O-])c1 | O=C[CH-]OC(=O)c1cccc([N+](=O)[O-])c1 | 15.030 |
| cyano | N#Cc1cccc(C(=O)OCC=O)c1 | N#Cc1cccc(C(=O)O[CH-]C=O)c1 | 15.033 |
| carbamoyl | NC(=O)c1cccc(C(=O)OCC=O)c1 | NC(=O)c1cccc(C(=O)O[CH-]C=O)c1 | 15.065 |
| methylsulfonyl | CS(=O)(=O)c1cccc(C(=O)OCC=O)c1 | CS(=O)(=O)c1cccc(C(=O)O[CH-]C=O)c1 | 15.070 |
| formyl | O=CCOC(=O)c1cccc(C=O)c1 | O=C[CH-]OC(=O)c1cccc(C=O)c1 | 15.106 |
| acetyl | CC(=O)c1cccc(C(=O)OCC=O)c1 | CC(=O)c1cccc(C(=O)O[CH-]C=O)c1 | 15.111 |
| trifluoromethyl | O=CCOC(=O)c1cccc(C(F)(F)F)c1 | O=C[CH-]OC(=O)c1cccc(C(F)(F)F)c1 | 15.113 |
| acetamido | CC(=O)Nc1cccc(C(=O)OCC=O)c1 | CC(=O)Nc1cccc(C(=O)O[CH-]C=O)c1 | 15.168 |
| bromo | O=CCOC(=O)c1cccc(Br)c1 | O=C[CH-]OC(=O)c1cccc(Br)c1 | 15.169 |
| carboxy | O=CCOC(=O)c1cccc(C(=O)O)c1 | O=C[CH-]OC(=O)c1cccc(C(=O)O)c1 | 15.171 |
| chloro | O=CCOC(=O)c1cccc(Cl)c1 | O=C[CH-]OC(=O)c1cccc(Cl)c1 | 15.178 |
| fluoro | O=CCOC(=O)c1cccc(F)c1 | O=C[CH-]OC(=O)c1cccc(F)c1 | 15.198 |
| mercapto | O=CCOC(=O)c1cccc(S)c1 | O=C[CH-]OC(=O)c1cccc(S)c1 | 15.204 |
| methylthio | CSc1cccc(C(=O)OCC=O)c1 | CSc1cccc(C(=O)O[CH-]C=O)c1 | 15.206 |
| methoxycarbonyl | COC(=O)c1cccc(C(=O)OCC=O)c1 | COC(=O)c1cccc(C(=O)O[CH-]C=O)c1 | 15.208 |
| ethynyl | C#Cc1cccc(C(=O)OCC=O)c1 | C#Cc1cccc(C(=O)O[CH-]C=O)c1 | 15.225 |
| hydroxy | O=CCOC(=O)c1cccc(O)c1 | O=C[CH-]OC(=O)c1cccc(O)c1 | 15.226 |
| hydroxymethyl | O=CCOC(=O)c1cccc(CO)c1 | O=C[CH-]OC(=O)c1cccc(CO)c1 | 15.235 |
| acetoxy | CC(=O)Oc1cccc(C(=O)OCC=O)c1 | CC(=O)Oc1cccc(C(=O)O[CH-]C=O)c1 | 15.247 |
| methoxy | COc1cccc(C(=O)OCC=O)c1 | COc1cccc(C(=O)O[CH-]C=O)c1 | 15.257 |
| phenyl | O=CCOC(=O)c1cccc(-c2ccccc2)c1 | O=C[CH-]OC(=O)c1cccc(-c2ccccc2)c1 | 15.269 |
| vinyl | C=Cc1cccc(C(=O)OCC=O)c1 | C=Cc1cccc(C(=O)O[CH-]C=O)c1 | 15.270 |
| aminomethyl | NCc1cccc(C(=O)OCC=O)c1 | NCc1cccc(C(=O)O[CH-]C=O)c1 | 15.275 |
| isopropyl | CC(C)c1cccc(C(=O)OCC=O)c1 | CC(C)c1cccc(C(=O)O[CH-]C=O)c1 | 15.307 |
| H | O=CCOC(=O)c1ccccc1 | O=C[CH-]OC(=O)c1ccccc1 | 15.310 |
| ethyl | CCc1cccc(C(=O)OCC=O)c1 | CCc1cccc(C(=O)O[CH-]C=O)c1 | 15.321 |
| tert-butyl | CC(C)(C)c1cccc(C(=O)OCC=O)c1 | CC(C)(C)c1cccc(C(=O)O[CH-]C=O)c1 | 15.330 |
| methyl | Cc1cccc(C(=O)OCC=O)c1 | Cc1cccc(C(=O)O[CH-]C=O)c1 | 15.334 |
| cyclopropyl | O=CCOC(=O)c1cccc(C2CC2)c1 | O=C[CH-]OC(=O)c1cccc(C2CC2)c1 | 15.341 |
| amino | Nc1cccc(C(=O)OCC=O)c1 | Nc1cccc(C(=O)O[CH-]C=O)c1 | 15.366 |
| dimethylamino | CN(C)c1cccc(C(=O)OCC=O)c1 | CN(C)c1cccc(C(=O)O[CH-]C=O)c1 | 15.398 |